**Heats of reaction, calculated (gas phase, 298.15 K, machine-learned potential, ±0.03 eV)**

reaction: heat of reaction (eV) | Gibbs energy of reaction (eV) | log10 K
O=C(O)NC(=S)NC1CO1 + chlorine, ClCl -> O=C(O)NC(=S)NC1OC1Cl + hydrogen chloride, Cl: -1.328 | -1.291 | 21.8
O=C(O)NC(=S)NC1CO1 + water, O -> NC(=S)NC1CO1 + O=C(O)O: 0.183 | 0.127 | -2.1
O=C(O)NC(=S)Nc1ccc(Cl)cc1 + water, O -> NC(=S)Nc1ccc(Cl)cc1 + O=C(O)O: 0.180 | 0.106 | -1.8
O=C(O)NC(=S)Nc1ccc(Cl)cc1 + chlorine, ClCl -> O=C(O)NC(=S)Nc1ccc(Cl)cc1Cl + hydrogen chloride, Cl: -1.227 | -1.192 | 20.2
O=CNC(=S)NC=O + hydrogen peroxide, OO -> O=CNC(=S)NC(=O)O + water, O: -3.602 | -3.521 | 59.5
O=CNC(=S)NC=O + water, O -> NC(=S)NC=O + formic acid, O=CO: -0.183 | -0.231 | 3.9
O=CNC(=S)Nc1ccco1 + water, O -> NC(=S)Nc1ccco1 + formic acid, O=CO: 0.124 | 0.029 | -0.5
O=CNC(=S)Nc1ccco1 + hydrogen peroxide, OO -> O=C(O)NC(=S)Nc1ccco1 + water, O: -3.618 | -3.566 | 60.3
O=[N+]([O-])NC(=S)NCF + chlorine, ClCl -> O=[N+]([O-])NC(=S)NC(F)Cl + hydrogen chloride, Cl: -1.216 | -1.187 | 20.1
O=[N+]([O-])c1ccc(NC(=S)NCO)cc1 + nitric acid, O[N+](=O)[O-] -> O=[N+]([O-])c1ccc(NC(=S)NCO)cc1[N+](=O)[O-] + water, O: -0.786 | -0.715 | 12.1
O=[N+]([O-])c1ccc(NC(=S)NCO)cc1 + 3 hydrogen, [H][H] -> Nc1ccc(NC(=S)NCO)cc1 + 2 water, O: -4.809 | -4.685 | 79.2
OB(O)NC(=S)NC(F)F + chlorine, ClCl -> OB(O)NC(=S)NC(F)(F)Cl + hydrogen chloride, Cl: -1.163 | -1.103 | 18.7
OCCNC(=S)NCc1ccccc1 + chlorine, ClCl -> OCCNC(=S)NCc1ccc(Cl)cc1 + hydrogen chloride, Cl: -1.193 | -1.180 | 19.9
OCCNC(=S)NCc1ccccc1 + chlorine, ClCl -> OCCNC(=S)NCc1ccccc1Cl + hydrogen chloride, Cl: -1.245 | -1.232 | 20.8